## Calculated geometry (isolated molecules, Å, at the energy minimum)

24
C6H13F2O2P
H 1.424 2.398 2.558
H 1.318 -1.826 -2.610
C 0.985 -1.122 -1.848
P -0.699 -0.535 -2.282
O -0.813 -0.102 0.414
O -0.287 1.798 1.675
C 1.924 0.869 1.186
H -2.739 -1.789 -1.878
H 0.886 0.774 3.039
H 1.626 -0.106 0.811
H -0.401 1.437 -0.919
H -1.448 -2.824 -2.484
C 0.977 1.472 2.202
H -1.115 0.053 2.380
H 1.675 -0.278 -1.845
H -1.451 -2.325 -0.777
F 2.064 1.704 0.126
H -2.079 0.879 -0.897
H -2.139 1.138 1.374
C -1.675 -2.011 -1.795
F 3.143 0.755 1.779
C -1.146 0.706 1.505
H 1.006 -1.615 -0.877
C -1.035 0.551 -0.836

Structure: CP(C)COCOCC(F)F

25
C6H14NO3P
P 0.233 -2.541 0.948
H -0.734 0.702 -2.327
O -0.368 -0.641 -0.906
C 0.526 -3.512 -0.580
H 2.016 -1.110 0.049
H -2.196 0.142 -1.440
H 0.826 -2.876 -1.411
O 1.140 3.938 0.776
O -1.126 1.523 -0.483
C -0.885 -1.242 0.279
C 0.162 2.102 -0.361
H -1.026 -0.487 1.057
H -1.862 -1.693 0.069
C -1.145 0.425 -1.355
H -1.886 3.053 0.829
C 1.792 -1.576 1.008
H -0.382 -4.051 -0.849
C 0.124 3.309 0.554
H 1.306 -4.246 -0.385
H -1.167 4.402 1.676
N -1.085 3.602 1.078
H 2.609 -2.241 1.283
H 0.878 1.391 0.052
H 0.532 2.433 -1.335
H 1.717 -0.806 1.776

Structure: CP(C)COCOCC(N)=O

26
C7H15O3P
C -2.162 -0.719 -1.241
H -0.557 1.066 2.368
O -0.281 -0.526 1.074
H 1.966 -0.975 2.257
H -1.635 -1.981 0.913
C 2.306 0.009 2.576
H -2.107 -0.634 2.010
H -2.984 -0.319 -1.833
H 1.974 0.193 3.597
H -2.207 -1.814 -1.264
C -0.100 0.851 1.395
H -1.711 0.268 -3.792
C -0.858 -0.267 -1.831
O -0.758 1.133 -2.102
H 1.715 1.207 -0.948
C -1.631 -0.898 1.063
H 0.121 0.137 -3.764
C 2.234 0.677 -0.149
H 3.304 0.858 -0.253
H 2.043 -0.392 -0.237
H 3.395 0.035 2.569
H -0.590 1.481 0.648
P 1.673 1.332 1.472
H 0.038 -0.692 -1.399
O -2.388 -0.257 0.080
C -0.802 0.225 -3.206

Structure: CP(C)COCOC[C@H]1CO1